Reaction energies, computed (isolated molecules, 298.15 K, ±3 kJ/mol):

reaction	type	heat of reaction (kJ/mol)	ΔG (kJ/mol)
CC(=O)OC=O + CCF -> CC(=O)OC(=O)CF + C (methane)	reverse of the exchange of groups with methane	-8	2
CC(=O)O (acetic acid) + O=C(O)CF -> CC(=O)OC(=O)CF + O (water)	reverse of the hydrolysis of the C(=O)-O bond	40	46
O=C(CF)OC(=O)CCl + Cl (hydrogen chloride) -> CC(=O)OC(=O)CF + ClCl (chlorine)	reverse of the chlorination of a saturated carbon	92	89
CC(=O)OC(=O)C(F)Cl + Cl (hydrogen chloride) -> CC(=O)OC(=O)CF + ClCl (chlorine)	reverse of the chlorination of a saturated carbon	107	105
CC(=O)OC(C)=O (acetic anhydride) + CN(C)C (trimethylamine) -> CC(=O)OC(=O)CN(C)C + C (methane)	reverse of the exchange of groups with methane	-17	-8
CC (ethane) + CN(C)CC(=O)OC=O -> CC(=O)OC(=O)CN(C)C + C (methane)	reverse of the exchange of groups with methane	-42	-37
CC(=O)O (acetic acid) + CN(C)CC(=O)O -> CC(=O)OC(=O)CN(C)C + O (water)	reverse of the hydrolysis of the C(=O)-O bond	39	44
CN(C)CC(=O)OC(=O)CCl + Cl (hydrogen chloride) -> CC(=O)OC(=O)CN(C)C + ClCl (chlorine)	reverse of the chlorination of a saturated carbon	97	92